Calculated reaction enthalpies from bond strengths (isolated molecules, 298.15 K, bond dissociation enthalpies in kJ/mol, ±2 kJ/mol):

CB(C)CCC#N + chlorine (ClCl) -> CB(C)C(Cl)CC#N + hydrogen chloride (Cl): ΔH -119.4 kJ/mol
  broken: C-H in CB(C)CCC#N 393.4, Cl-Cl in chlorine (ClCl) 242.0
  formed: C-Cl in CB(C)C(Cl)CC#N 323.7, H-Cl in hydrogen chloride (Cl) 431.1

O=C(NC[N+](=O)[O-])c1ccccc1 + chloromethane (CCl) -> methane (C) + O=C(NC[N+](=O)[O-])c1ccccc1Cl: ΔH -10.4 kJ/mol
  broken: H-C in O=C(NC[N+](=O)[O-])c1ccccc1 464.5, C-Cl in chloromethane (CCl) 349.7
  formed: H-C in methane (C) 438.0, C-Cl in O=C(NC[N+](=O)[O-])c1ccccc1Cl 386.6

CC(=O)Nc1c[nH]c(C(F)(F)F)n1 + hydrogen ([H][H]) -> fluoroform (FC(F)F) + CC(=O)Nc1c[nH]cn1: ΔH -30.1 kJ/mol
  broken: C-C in CC(=O)Nc1c[nH]c(C(F)(F)F)n1 472.9, H-H in hydrogen ([H][H]) 435.4
  formed: C-H in fluoroform (FC(F)F) 446.1, C-H in CC(=O)Nc1c[nH]cn1 492.3